Calculated interaction energies of CC(=O)CC=O and COC, C···O (gas phase, molecules kept rigid in the shapes that they have in contact, zero with the same shapes far apart, from a machine-learned potential, ±0.004 eV)

{"distance_angstrom": 2.49, "energy_ev": -0.145}
{"distance_angstrom": 2.69, "energy_ev": -0.240}
{"distance_angstrom": 2.89, "energy_ev": -0.262}
{"distance_angstrom": 3.09, "energy_ev": -0.249}
{"distance_angstrom": 3.29, "energy_ev": -0.223}
{"distance_angstrom": 3.59, "energy_ev": -0.178}
{"distance_angstrom": 3.89, "energy_ev": -0.139}
{"distance_angstrom": 4.39, "energy_ev": -0.091}
{"distance_angstrom": 4.89, "energy_ev": -0.061}
{"distance_angstrom": 5.89, "energy_ev": -0.029}
{"distance_angstrom": 6.89, "energy_ev": -0.016}
{"distance_angstrom": 8.89, "energy_ev": -0.007}